# Enthalpies of homolysis (computed, isolated molecules, 298.15 K, machine-learned potential, ±2 kJ/mol)

## CC(=O)c1sncc1N

bond	radicals formed	enthalpy of homolysis (kJ/mol)
C-C	[CH3] + Nc1cnsc1[C]=O	368.0
N-H	CC(=O)c1sncc1[NH] + [H]	388.7
C-H	[CH2]C(=O)c1sncc1N + [H]	404.3
C-C	C[C]=O + Nc1[c]snc1	451.2
C-N	CC(=O)c1[c]cns1 + [NH2]	462.2
C-H	CC(=O)c1sn[c]c1N + [H]	463.8

## Nc1nc(C=O)c(F)o1

bond	radicals formed	enthalpy of homolysis (kJ/mol)
N-H	[NH]c1nc(C=O)c(F)o1 + [H]	369.9
C-H	Nc1nc([C]=O)c(F)o1 + [H]	381.7
C-C	Nc1n[c]c(F)o1 + [CH]=O	443.8
C-N	[NH2] + O=Cc1n[c]oc1F	485.2
C-F	Nc1nc(C=O)[c]o1 + [F]	543.8

## CC(=O)SCC#N

bond	radicals formed	enthalpy of homolysis (kJ/mol)
C-S	CC(=O)[S] + [CH2]C#N	279.4
C-S	C[C]=O + N#CC[S]	317.9
C-C	[CH3] + N#CCS[C]=O	358.0
C-H	CC(=O)S[CH]C#N + [H]	365.8
C-H	[CH2]C(=O)SCC#N + [H]	407.7
C-C	[CH2]SC(C)=O + [C]#N	463.5

## COCC(C)COC

bond	radicals formed	enthalpy of homolysis (kJ/mol)
C-O	[CH3] + COCC(C)C[O]	347.9
C-O	C[O] + [CH2]C(C)COC	360.9
C-C	[CH2]OC + C[CH]COC	362.2
C-C	COC[CH]COC + [CH3]	380.7
C-H	CO[CH]C(C)COC + [H]	399.9
C-H	[CH2]OCC(C)COC + [H]	402.0
C-H	COC[C](C)COC + [H]	415.1
C-H	[CH2]C(COC)COC + [H]	427.6